**Calculated enthalpies of isomers (isolated molecules, 298.15 K, from a machine-learned potential, ±0.3 kcal/mol)**

C8H12O

isomer: enthalpy above the lowest of these (kcal/mol)
C/C(=C/C=O)C1CCC1: 1.3
C/C(=C\C=O)C1CCC1: 0.0

C11H19N5O5S

COC(=O)c1n[nH]c([C@@H](C=O)CN(C)[C@@H](C)N)c1S(N)(=O)=O: 2.0
COC(=O)c1n[nH]c([C@@H](C=O)CN(C)[C@H](C)N)c1S(N)(=O)=O: 0.0